**Geometry of CN[C@@H]1CC[C@]1(NO)NC(=O)c1cccc(OC#N)c1, C13H16N4O3, computed (isolated molecules, Å, at the energy minimum)**

Rotational constants (GHz): 0.620, 0.174, 0.150

36
CN[C@@H]1CC[C@]1(NO)NC(=O)c1cccc(OC#N)c1
H -2.555 2.277 -1.972
C -1.823 2.034 -1.207
H 1.987 1.918 -2.081
H -0.267 1.682 -3.307
H 1.688 0.504 -4.083
C -1.130 -1.952 2.553
H 1.337 -2.503 4.829
O 2.747 -0.715 3.379
C 1.438 -1.179 3.144
C 1.776 0.134 -3.056
C -1.239 -0.489 0.560
H 0.507 0.066 -0.421
H -0.984 -3.200 4.289
C 3.363 -1.203 4.404
N 3.946 -1.621 5.316
N -0.503 0.092 -0.412
H -2.278 2.078 -0.223
H -2.470 -0.703 -1.768
H -2.116 -0.142 -4.199
C 0.822 -0.634 2.032
C -1.091 0.719 -1.564
O -2.458 -0.580 0.501
C 0.822 -2.100 3.969
N 1.367 1.120 -2.060
C -0.478 -1.031 1.733
H -2.143 -2.230 2.307
C 0.004 1.567 -2.252
O -2.444 0.324 -3.428
H 1.357 0.100 1.447
N -1.733 -0.321 -2.356
H 2.806 -0.164 -2.876
C -0.485 2.776 -1.436
C -0.480 -2.483 3.657
H 1.141 -0.746 -2.961
H -0.517 3.734 -1.946
H 0.084 2.872 -0.511